Conformers, computed (isolated molecules, atoms numbered as in the SMILES, hydrogens last, from a machine-learned potential, ±0.1 kcal/mol):

N[C@@]12CCC[C@@]3(NO)NCC[C@@]31CCN[C@@H]2O

| conformer | shape | energy above the lowest (kcal/mol) |
| --- | --- | --- |
| 1 | H18-N1-C2-C3 37°; C5-C6-N7-O8 72°; C6-N7-O8-H27 -118°; N15-C16-O17-H39 173°; hydrogen bond N1-H···N15 2.13 Å | 0.00 |
| 2 | H18-N1-C2-C3 158°; C5-C6-N7-O8 69°; C6-N7-O8-H27 43°; N15-C16-O17-H39 43°; hydrogen bond O8-H···N9 2.06 Å | 0.48 |
| 3 | H18-N1-C2-C3 60°; C5-C6-N7-O8 61°; C6-N7-O8-H27 61°; N15-C16-O17-H39 -31°; hydrogen bond O8-H···N9 2.14 Å | 1.48 |
| 4 | H18-N1-C2-C3 169°; C5-C6-N7-O8 73°; C6-N7-O8-H27 -121°; N15-C16-O17-H39 166° | 1.52 |
| 5 | H18-N1-C2-C3 56°; C5-C6-N7-O8 74°; C6-N7-O8-H27 -123°; N15-C16-O17-H39 167° | 2.96 |

N[C@@]12CCC[C@@]3(NO)NCC[C@@]31CCN[C@H]2O

| conformer | shape | energy above the lowest (kcal/mol) |
| --- | --- | --- |
| 1 | H18-N1-C2-C3 151°; C5-C6-N7-O8 69°; C6-N7-O8-H27 44°; N15-C16-O17-H39 50°; hydrogen bond N1-H···N15 2.14 Å; hydrogen bond O8-H···N9 2.06 Å | 0.00 |
| 2 | H18-N1-C2-C3 177°; C5-C6-N7-O8 73°; C6-N7-O8-H27 -122°; N15-C16-O17-H39 70°; hydrogen bond O17-H···N1 2.27 Å | 0.51 |
| 3 | H18-N1-C2-C3 150°; C5-C6-N7-O8 69°; C6-N7-O8-H27 44°; N15-C16-O17-H39 -163°; hydrogen bond N1-H···N15 2.10 Å; hydrogen bond O8-H···N9 2.07 Å | 2.31 |
| 4 | H18-N1-C2-C3 160°; C5-C6-N7-O8 70°; C6-N7-O8-H27 43°; N15-C16-O17-H39 72°; hydrogen bond O8-H···N9 2.05 Å | 3.05 |
| 5 | H18-N1-C2-C3 -58°; C5-C6-N7-O8 60°; C6-N7-O8-H27 -125°; N15-C16-O17-H39 70°; hydrogen bond O17-H···N1 2.28 Å | 4.19 |

N[C@@]12CCC[C@@]3(NO)NCC[C@]31CCN[C@H]2O

| conformer | shape | energy above the lowest (kcal/mol) |
| --- | --- | --- |
| 1 | H18-N1-C2-C3 26°; C5-C6-N7-O8 57°; C6-N7-O8-H27 128°; N15-C16-O17-H39 163°; hydrogen bond N1-H···N9 2.24 Å; hydrogen bond O17-H···N1 2.08 Å | 0.00 |
| 2 | H18-N1-C2-C3 34°; C5-C6-N7-O8 166°; C6-N7-O8-H27 131°; N15-C16-O17-H39 159°; hydrogen bond N1-H···N9 2.12 Å; hydrogen bond O17-H···N1 2.05 Å | 2.51 |
| 3 | H18-N1-C2-C3 160°; C5-C6-N7-O8 58°; C6-N7-O8-H27 51°; N15-C16-O17-H39 -68°; hydrogen bond O8-H···N9 2.10 Å | 3.21 |
| 4 | H18-N1-C2-C3 174°; C5-C6-N7-O8 -42°; C6-N7-O8-H27 -132°; N15-C16-O17-H39 53° | 4.94 |
| 5 | H18-N1-C2-C3 -69°; C5-C6-N7-O8 160°; C6-N7-O8-H27 -34°; N15-C16-O17-H39 -78°; hydrogen bond O8-H···N9 1.97 Å | 6.22 |

CC(=O)Sc1ccnnc1NO

| conformer | shape | energy above the lowest (kcal/mol) |
| --- | --- | --- |
| 1 | C1-C2-S4-C5 -174°; C2-S4-C5-C6 125°; N9-C10-N11-O12 -6°; C10-N11-O12-H19 -1°; hydrogen bond N11-H···O3 2.07 Å; hydrogen bond O12-H···N9 1.89 Å | 0.00 |
| 2 | C1-C2-S4-C5 174°; C2-S4-C5-C6 -125°; N9-C10-N11-O12 6°; C10-N11-O12-H19 -1°; hydrogen bond N11-H···O3 2.08 Å; hydrogen bond O12-H···N9 1.88 Å | 0.04 |
| 3 | C1-C2-S4-C5 -180°; C2-S4-C5-C6 51°; N9-C10-N11-O12 -14°; C10-N11-O12-H19 9°; hydrogen bond O12-H···N9 1.89 Å | 1.07 |
| 4 | C1-C2-S4-C5 178°; C2-S4-C5-C6 103°; N9-C10-N11-O12 15°; C10-N11-O12-H19 -10°; hydrogen bond O12-H···N9 1.90 Å | 1.22 |
| 5 | C1-C2-S4-C5 -178°; C2-S4-C5-C6 104°; N9-C10-N11-O12 -134°; C10-N11-O12-H19 47°; hydrogen bond O12-H···O3 2.28 Å | 4.02 |

CN(CC(N)=O)C(=O)CO

| conformer | shape | energy above the lowest (kcal/mol) |
| --- | --- | --- |
| 1 | C1-N2-C3-C4 86°; N2-C3-C4-N5 77°; C3-C4-N5-H16 -8°; C1-N2-C7-O8 -172°; N2-C7-C9-O10 177°; hydrogen bond N5-H···O8 2.10 Å; hydrogen bond O10-H···O8 1.95 Å | 0.00 |
| 2 | C1-N2-C3-C4 86°; N2-C3-C4-N5 9°; C3-C4-N5-H16 1°; C1-N2-C7-O8 -2°; N2-C7-C9-O10 175°; hydrogen bond O10-H···O8 1.95 Å | 2.35 |

Cc1cnc(C(N)=O)cc1CN

| conformer | shape | energy above the lowest (kcal/mol) |
| --- | --- | --- |
| 1 | N4-C5-C6-N7 0°; C5-C6-N7-H17 1°; C9-C10-C11-N12 108°; C10-C11-N12-H22 178° | 0.00 |
| 2 | N4-C5-C6-N7 -2°; C5-C6-N7-H17 179°; C9-C10-C11-N12 4°; C10-C11-N12-H22 69° | 0.59 |
| 3 | N4-C5-C6-N7 1°; C5-C6-N7-H17 -179°; C9-C10-C11-N12 -93°; C10-C11-N12-H22 -59° | 0.81 |